Distorted molecules: computed forces (hartree/bohr, ±0.00018) and positions (bohr); atoms in the order of the SMILES, hydrogens last

COC(=O)[C@@H]1COC(=O)[C@H]1c1ccc(N)cc1

Energy above the relaxed shape: 0.2222 hartree

atom Fx Fy Fz x y z
C1 -0.0939 -0.0459 0.1098 7.183 -1.552 2.529
O2 0.0386 -0.0262 0.0009 4.236 -0.679 3.119
C3 -0.0124 0.0471 -0.0245 2.583 -2.520 2.525
O4 0.0018 -0.0347 -0.0031 3.156 -4.259 1.215
C5 0.0558 0.0027 0.0182 -0.205 -1.734 3.065
C6 -0.0467 0.0785 -0.0261 -1.296 -3.347 5.206
O7 0.0702 -0.0159 0.0295 -4.120 -2.991 4.486
C8 -0.1906 -0.0164 0.0259 -4.140 -2.201 2.086
O9 0.0256 0.0081 -0.0086 -6.316 -1.864 1.324
C10 0.0467 0.2179 0.1469 -2.022 -2.023 0.655
C11 -0.0203 0.0054 -0.1019 -1.547 0.166 -0.872
C12 0.0005 0.0152 0.0707 -3.053 2.364 -0.908
C13 0.0839 -0.0311 -0.1152 -2.841 4.370 -2.427
C14 -0.0516 -0.0866 0.1398 -1.076 4.009 -4.906
N15 -0.0305 0.1047 0.0734 -0.855 5.815 -6.532
C16 -0.0030 0.0285 -0.0223 0.019 1.580 -5.085
C17 0.0197 0.0400 -0.0012 -0.397 -0.327 -3.234
H18 -0.0016 0.0259 -0.0354 7.414 -3.330 3.775
H19 0.0110 -0.0102 -0.0826 7.369 -1.600 0.676
H20 0.0352 0.0494 0.0219 7.940 -0.086 3.478
H21 -0.0101 -0.0103 -0.0038 -0.037 0.269 3.651
H22 -0.0069 -0.0095 -0.0033 -0.917 -2.474 7.042
H23 0.0074 -0.0541 0.0012 -0.757 -5.183 4.995
H24 0.0771 -0.2311 -0.1177 -1.466 -3.421 -0.022
H25 -0.0076 -0.0082 -0.0063 -4.063 2.792 0.848
H26 -0.0265 0.0305 0.0160 -3.690 6.121 -2.521
H27 0.0095 -0.0009 0.0007 -2.301 7.080 -6.489
H28 0.0299 -0.0406 -0.1386 -0.594 5.267 -8.108
H29 -0.0139 -0.0109 0.0295 1.155 1.355 -6.905
H30 0.0028 -0.0214 0.0063 0.570 -2.016 -3.706

CN(/C=C/C(F)(F)F)CC(N)=O

Energy above the relaxed shape: 0.4296 hartree

atom Fx Fy Fz x y z
C1 -0.0332 -0.2071 0.0569 1.676 3.473 0.324
N2 0.1372 0.1532 -0.0307 -0.865 1.503 -0.095
C3 0.1130 -0.0866 -0.0792 -0.887 -0.243 -1.707
C4 -0.1023 -0.0921 -0.0316 1.502 -0.885 -2.809
C5 -0.0613 0.1308 0.0595 1.543 -3.424 -4.786
F6 -0.0321 -0.0101 -0.0422 3.296 -4.975 -3.800
F7 0.0251 -0.0403 -0.0080 2.019 -2.286 -7.001
F8 0.0698 -0.0222 0.0157 -1.133 -4.116 -5.146
C9 -0.2575 0.0460 0.1474 -2.159 1.697 1.855
C10 0.0121 -0.0589 0.0152 -1.895 0.446 4.408
N11 -0.1777 0.2609 0.8040 0.078 -1.441 3.851
O12 0.0654 -0.0148 -0.0888 -3.162 0.822 6.443
H13 -0.0415 0.0807 0.0731 1.311 4.672 1.644
H14 -0.0132 0.0297 -0.0299 2.922 1.990 1.435
H15 0.0491 0.0398 -0.1138 2.487 4.087 -1.158
H16 -0.0077 -0.0064 -0.0066 -2.496 -1.459 -1.727
H17 0.0282 0.0261 0.0075 3.224 0.011 -2.967
H18 0.0263 -0.0030 -0.0280 -3.076 3.527 2.631
H19 0.0612 0.0062 0.0257 -4.650 1.033 1.109
H20 0.1519 -0.2610 -0.6860 0.358 -1.920 2.628
H21 -0.0129 0.0294 -0.0601 0.569 -2.549 5.557

C#CC/C=C\c1cccc(CN)c1

Energy above the relaxed shape: 0.0166 hartree

atom Fx Fy Fz x y z
C1 -0.0060 0.0050 -0.0150 -6.187 -0.769 -3.685
C2 0.0314 -0.0178 0.0666 -5.462 -1.543 -1.725
C3 -0.0255 0.0303 -0.0034 -4.319 -2.356 0.745
C4 0.0367 -0.0312 -0.0036 -2.681 -4.550 0.474
C5 0.0003 0.0228 0.0017 -0.133 -4.539 0.532
C6 0.0091 0.0054 0.0065 1.469 -2.242 0.749
C7 -0.0056 0.0329 -0.0161 3.626 -2.282 2.352
C8 -0.0260 0.0009 -0.0184 5.155 -0.111 2.589
C9 0.0148 -0.0174 0.0215 4.502 2.108 1.203
C10 0.0028 -0.0139 -0.0100 2.425 2.170 -0.352
C11 -0.0465 -0.0291 0.0008 1.780 4.499 -1.828
N12 0.0089 0.0246 0.0071 -0.469 5.748 -0.806
C13 -0.0288 -0.0011 -0.0178 0.973 -0.031 -0.600
H14 -0.0134 0.0123 -0.0338 -6.798 -0.125 -5.391
H15 0.0006 0.0025 0.0004 -5.890 -2.882 1.982
H16 -0.0084 -0.0149 -0.0120 -3.329 -0.721 1.670
H17 -0.0059 0.0050 0.0005 -3.509 -6.418 0.261
H18 -0.0048 -0.0100 -0.0009 0.979 -6.237 0.474
H19 0.0086 -0.0157 0.0113 3.960 -3.949 3.390
H20 0.0042 -0.0025 0.0044 6.786 -0.072 3.788
H21 0.0014 0.0002 -0.0008 5.658 3.780 1.421
H22 0.0038 0.0024 0.0072 1.330 3.990 -3.798
H23 0.0285 0.0255 0.0001 3.287 5.751 -1.832
H24 0.0047 -0.0041 -0.0093 -0.324 6.189 1.067
H25 -0.0094 -0.0125 -0.0047 -2.049 4.754 -0.994
H26 0.0245 0.0005 0.0178 -0.706 -0.020 -1.944

N#C[C@@H](N)C[C@@H]1CO1

Energy above the relaxed shape: 0.2044 hartree

atom Fx Fy Fz x y z
N1 -0.0605 -0.0338 0.0349 -2.836 -2.982 4.163
C2 0.0760 0.0265 -0.0340 -1.278 -1.998 3.096
C3 0.0336 0.0911 -0.0167 1.011 -0.860 2.011
N4 -0.0490 0.0195 0.0149 3.595 -2.089 2.288
C5 -0.2007 -0.1694 0.0492 0.776 -0.125 -0.951
C6 0.0144 -0.1818 0.1425 -1.667 1.227 -1.493
C7 -0.0512 0.0673 -0.1900 -1.866 2.913 -3.295
O8 -0.0309 0.1239 0.0690 -1.105 3.594 -0.968
H9 -0.0021 -0.0697 -0.0304 1.123 1.426 3.089
H10 -0.0157 -0.0345 -0.0498 4.216 -1.788 4.225
H11 0.0261 0.0125 0.0380 3.210 -3.794 1.325
H12 0.0176 0.0453 0.0505 0.300 -2.264 -2.432
H13 0.1578 0.0643 -0.0668 2.337 0.245 -1.613
H14 0.0424 0.0342 -0.0442 -3.427 0.173 -0.256
H15 0.0482 0.0136 0.0461 -3.897 3.088 -4.478
H16 -0.0060 -0.0090 -0.0132 -0.278 3.244 -4.548

C[S@@](=O)/C=C(/O)CC=O

Energy above the relaxed shape: 0.0336 hartree

atom Fx Fy Fz x y z
C1 -0.0017 0.0068 -0.0615 4.994 -0.958 -2.162
S2 0.0671 0.1199 -0.0129 1.810 -0.625 -3.446
O3 -0.0626 -0.1093 0.0223 0.503 -2.848 -3.008
C4 0.0293 -0.0038 -0.0203 0.889 1.794 -1.213
C5 -0.0635 0.0137 0.0387 -1.073 1.651 0.284
O6 0.0339 0.0154 -0.0471 -1.794 3.699 1.776
C7 0.0645 -0.0149 -0.0255 -3.100 -0.414 0.577
C8 -0.0383 -0.0418 -0.0538 -3.551 -1.022 3.305
O9 0.0076 0.0212 0.0468 -3.481 0.430 4.993
H10 -0.0039 -0.0200 0.0461 4.942 -1.606 -0.341
H11 0.0034 -0.0022 -0.0047 5.872 0.901 -2.210
H12 -0.0017 0.0140 0.0147 5.884 -2.336 -3.497
H13 -0.0067 -0.0077 0.0000 2.087 3.487 -1.229
H14 -0.0132 -0.0129 0.0276 -2.445 3.076 3.297
H15 -0.0233 0.0155 0.0096 -2.200 -2.131 -0.350
H16 -0.0007 -0.0016 0.0042 -4.829 0.136 -0.403
H17 0.0096 0.0078 0.0158 -4.394 -2.973 3.401

CC(=O)C/C=C\[C@@H](C=O)S(C)(=O)=O

Energy above the relaxed shape: 0.1013 hartree

atom Fx Fy Fz x y z
C1 0.0278 0.0024 0.0762 -1.339 -6.225 -1.224
C2 -0.0372 0.0473 -0.0745 0.173 -4.028 -1.782
O3 -0.0034 -0.0199 0.0076 -0.135 -2.786 -3.750
C4 0.0467 0.0254 0.0603 1.965 -3.010 -0.070
C5 -0.0316 0.1146 0.0102 3.279 -0.676 -0.853
C6 0.0335 -0.0981 -0.0056 2.536 1.817 -0.011
C7 0.0365 0.0220 -0.0867 0.812 2.386 2.220
C8 -0.0911 -0.0441 0.0591 1.348 5.206 2.901
O9 0.0219 0.0271 -0.0156 1.844 6.758 1.389
S10 0.0147 -0.0290 0.1283 -2.425 1.870 1.016
C11 0.0387 -0.0147 -0.0798 -2.679 2.948 -1.925
O12 -0.0270 0.0204 -0.0105 -3.704 3.395 2.855
O13 0.0034 0.0180 -0.0331 -2.889 -0.817 1.383
H14 -0.0022 -0.0021 -0.0119 -2.409 -5.730 0.510
H15 -0.0008 -0.0153 -0.0029 0.006 -7.581 -0.489
H16 -0.0292 -0.0160 -0.0410 -2.451 -6.888 -2.641
H17 -0.0070 -0.0052 -0.0150 1.368 -2.781 1.931
H18 0.0233 -0.0403 0.0052 3.532 -4.197 0.079
H19 -0.0105 -0.0195 0.0041 4.756 -0.447 -2.299
H20 0.0025 0.0154 -0.0013 3.588 3.292 -0.877
H21 -0.0084 -0.0150 0.0210 1.185 1.118 3.706
H22 0.0362 0.0104 -0.0316 0.281 5.513 4.898
H23 0.0037 -0.0164 0.0072 -2.045 4.942 -2.131
H24 -0.0358 0.0418 0.0286 -1.398 1.458 -3.199
H25 -0.0045 -0.0090 0.0017 -4.645 2.953 -2.495

C=C/C=C/S[C@@H](C=C)B(O)O

Energy above the relaxed shape: 0.0122 hartree

atom Fx Fy Fz x y z
C1 -0.0010 -0.0003 -0.0009 5.394 -0.203 7.004
C2 -0.0007 0.0026 -0.0008 3.647 0.702 5.414
C3 0.0381 -0.0383 0.0342 2.009 -0.892 3.902
C4 -0.0368 0.1039 -0.0375 0.269 -0.168 2.361
S5 -0.0130 -0.0209 -0.0076 -1.891 -1.888 0.712
C6 0.0031 0.0020 0.0020 -2.348 -0.058 -2.153
C7 0.0006 0.0003 -0.0004 -0.051 -0.071 -3.794
C8 -0.0003 -0.0003 0.0001 1.034 2.007 -4.725
B9 -0.0006 -0.0010 0.0009 -4.843 -1.029 -3.571
O10 0.0002 0.0002 -0.0004 -6.852 -1.987 -2.306
O11 0.0007 0.0005 0.0005 -5.062 -0.818 -6.115
H12 0.0000 0.0003 -0.0001 6.585 1.042 8.095
H13 0.0000 -0.0001 0.0000 5.659 -2.216 7.243
H14 -0.0002 0.0002 -0.0002 3.410 2.727 5.211
H15 0.0050 -0.0019 0.0046 2.236 -2.922 4.080
H16 0.0052 -0.0473 0.0049 0.001 2.057 2.099
H17 0.0003 0.0006 0.0003 -2.762 1.888 -1.573
H18 0.0000 0.0000 0.0000 0.717 -1.915 -4.252
H19 0.0001 0.0000 0.0000 0.319 3.869 -4.271
H20 -0.0001 0.0000 0.0001 2.666 1.896 -5.946
H21 -0.0002 -0.0001 0.0004 -6.555 -2.097 -0.520
H22 -0.0002 -0.0002 0.0000 -3.564 -0.128 -6.870

OC(O)(Cc1cccs1)c1ccncc1

Energy above the relaxed shape: 0.0377 hartree

atom Fx Fy Fz x y z
O1 -0.0002 -0.0006 0.0003 1.652 2.593 -0.981
C2 -0.0003 0.0006 -0.0006 0.673 0.640 0.541
O3 0.0006 -0.0002 0.0002 -0.453 1.624 2.723
C4 0.0001 0.0004 -0.0007 -1.247 -0.773 -1.117
C5 0.0001 0.0003 -0.0003 -3.505 0.808 -1.752
C6 0.0005 -0.0005 0.0004 -3.713 2.690 -3.516
C7 -0.0002 0.0006 -0.0004 -6.133 3.851 -3.531
C8 -0.0004 -0.0003 0.0003 -7.727 2.842 -1.769
S9 -0.0001 0.0002 -0.0001 -6.290 0.476 -0.099
C10 0.0004 -0.0010 0.0019 2.737 -1.154 1.387
C11 0.0000 -0.0002 0.0000 2.676 -2.331 3.734
C12 -0.0010 0.0007 -0.0001 4.593 -4.019 4.348
N13 0.0045 0.0023 -0.0105 6.507 -4.602 2.809
C14 0.0603 -0.0230 -0.0389 6.539 -3.459 0.559
C15 0.0053 -0.0008 -0.0062 4.721 -1.738 -0.233
H16 0.0002 0.0003 0.0000 2.762 3.576 0.070
H17 -0.0001 0.0000 -0.0001 -1.938 2.540 2.197
H18 -0.0001 -0.0002 0.0001 -1.814 -2.477 -0.112
H19 -0.0001 -0.0001 0.0002 -0.281 -1.350 -2.842
H20 -0.0002 0.0000 0.0001 -2.167 3.223 -4.735
H21 0.0000 -0.0002 0.0001 -6.668 5.364 -4.789
H22 0.0004 -0.0001 -0.0001 -9.658 3.350 -1.376
H23 0.0000 0.0000 0.0002 1.181 -1.924 5.060
H24 0.0002 0.0000 -0.0003 4.593 -4.951 6.169
H25 -0.0697 0.0219 0.0541 8.570 -4.086 -1.037
H26 -0.0002 0.0001 0.0003 4.859 -0.860 -2.071